Conformers, computed (gas phase, atoms numbered as in the SMILES, hydrogens last, ±0.4 kJ/mol):

C=Cc1ccc2ccc(C=O)nc2c1:

| conformer | shape | relative energy (kJ/mol) |
| --- | --- | --- |
| 1 | C1-C2-C3-C4 0°; C8-C9-C10-O11 -1° | 0.0 |
| 2 | C1-C2-C3-C4 179°; C8-C9-C10-O11 0° | 3.2 |
| 3 | C1-C2-C3-C4 1°; C8-C9-C10-O11 -180° | 20.8 |
| 4 | C1-C2-C3-C4 161°; C8-C9-C10-O11 179° | 24.0 |

C=Cc1ccc2ccc(CC)cc2n1:

| conformer | shape | relative energy (kJ/mol) |
| --- | --- | --- |
| 1 | C1-C2-C3-C4 2°; C8-C9-C10-C11 78° | 0.0 |
| 2 | C1-C2-C3-C4 -4°; C8-C9-C10-C11 -73° | 0.0 |
| 3 | C1-C2-C3-C4 180°; C8-C9-C10-C11 75° | 0.1 |
| 4 | C1-C2-C3-C4 178°; C8-C9-C10-C11 179° | 1.7 |

C=Cc1ccc2ccc(CN)cc2n1:

| conformer | shape | relative energy (kJ/mol) |
| --- | --- | --- |
| 1 | C1-C2-C3-C4 0°; C8-C9-C10-N11 52°; C9-C10-N11-H24 66° | 0.0 |
| 2 | C1-C2-C3-C4 180°; C8-C9-C10-N11 52°; C9-C10-N11-H24 -176° | 0.1 |
| 3 | C1-C2-C3-C4 3°; C8-C9-C10-N11 77°; C9-C10-N11-H24 -60° | 1.3 |
| 4 | C1-C2-C3-C4 -179°; C8-C9-C10-N11 73°; C9-C10-N11-H24 -60° | 1.3 |
| 5 | C1-C2-C3-C4 180°; C8-C9-C10-N11 -109°; C9-C10-N11-H24 60° | 6.4 |

C=Cc1ccc2ccc(N(C)C)cc2n1:

| conformer | shape | relative energy (kJ/mol) |
| --- | --- | --- |
| 1 | C1-C2-C3-C4 -179°; C8-C9-N10-C11 50° | 0.0 |
| 2 | C1-C2-C3-C4 2°; C8-C9-N10-C11 49° | 0.2 |
| 3 | C1-C2-C3-C4 -180°; C8-C9-N10-C11 -169° | 0.3 |
| 4 | C1-C2-C3-C4 1°; C8-C9-N10-C11 -25° | 0.4 |

C=Cc1ccc2ccc(N)nc2c1:

| conformer | shape | relative energy (kJ/mol) |
| --- | --- | --- |
| 1 | C1-C2-C3-C4 0°; C8-C9-N10-H21 -166° | 0.0 |
| 2 | C1-C2-C3-C4 163°; C8-C9-N10-H21 29° | 2.8 |

C=Cc1ccc2ccc(O)nc2c1:

| conformer | shape | relative energy (kJ/mol) |
| --- | --- | --- |
| 1 | C1-C2-C3-C4 0°; C8-C9-O10-H21 -180° | 0.0 |
| 2 | C1-C2-C3-C4 165°; C8-C9-O10-H21 -180° | 2.7 |
| 3 | C1-C2-C3-C4 -1°; C8-C9-O10-H21 0° | 22.6 |
| 4 | C1-C2-C3-C4 164°; C8-C9-O10-H21 -1° | 25.5 |